# Computed bond dissociation enthalpies (isolated molecules, 298.15 K, ±0.6 kcal/mol)

## CC(Cl)CCCc1ccccc1

{"bond": "C-C", "radicals_formed": "[CH3] + Cl[CH]CCCc1ccccc1", "bond_dissociation_enthalpy_kcal_per_mol": 88.6}
{"bond": "C-Cl", "radicals_formed": "C[CH]CCCc1ccccc1 + [Cl]", "bond_dissociation_enthalpy_kcal_per_mol": 85.5}
{"bond": "C-C", "radicals_formed": "C[CH]Cl + [CH2]CCc1ccccc1", "bond_dissociation_enthalpy_kcal_per_mol": 88.5}
{"bond": "C-C", "radicals_formed": "[CH2]C(C)Cl + [CH2]Cc1ccccc1", "bond_dissociation_enthalpy_kcal_per_mol": 90.1}
{"bond": "C-C", "radicals_formed": "[CH2]CC(C)Cl + [CH2]c1ccccc1", "bond_dissociation_enthalpy_kcal_per_mol": 77.8}
{"bond": "C-C", "radicals_formed": "[CH2]CCC(C)Cl + [c]1ccccc1", "bond_dissociation_enthalpy_kcal_per_mol": 102.9}
{"bond": "C-H", "radicals_formed": "[CH2]C(Cl)CCCc1ccccc1 + [H]", "bond_dissociation_enthalpy_kcal_per_mol": 101.7}
{"bond": "C-H", "radicals_formed": "C[C](Cl)CCCc1ccccc1 + [H]", "bond_dissociation_enthalpy_kcal_per_mol": 95.5}
{"bond": "C-H", "radicals_formed": "CC(Cl)[CH]CCc1ccccc1 + [H]", "bond_dissociation_enthalpy_kcal_per_mol": 98.0}
{"bond": "C-H", "radicals_formed": "CC(Cl)C[CH]Cc1ccccc1 + [H]", "bond_dissociation_enthalpy_kcal_per_mol": 99.1}
{"bond": "C-H", "radicals_formed": "CC(Cl)CC[CH]c1ccccc1 + [H]", "bond_dissociation_enthalpy_kcal_per_mol": 87.4}
{"bond": "C-H", "radicals_formed": "CC(Cl)CCCc1[c]cccc1 + [H]", "bond_dissociation_enthalpy_kcal_per_mol": 112.2}
{"bond": "C-H", "radicals_formed": "CC(Cl)CCCc1c[c]ccc1 + [H]", "bond_dissociation_enthalpy_kcal_per_mol": 112.5}
{"bond": "C-H", "radicals_formed": "CC(Cl)CCCc1cc[c]cc1 + [H]", "bond_dissociation_enthalpy_kcal_per_mol": 112.9}

## Nc1c[nH]c2cc(C(F)(F)F)ccc12

{"bond": "C-N", "radicals_formed": "[NH2] + FC(F)(F)c1ccc2[c]c[nH]c2c1", "bond_dissociation_enthalpy_kcal_per_mol": 106.9}
{"bond": "C-C", "radicals_formed": "Nc1c[nH]c2c[c]ccc12 + F[C](F)F", "bond_dissociation_enthalpy_kcal_per_mol": 112.0}
{"bond": "C-F", "radicals_formed": "Nc1c[nH]c2cc([C](F)F)ccc12 + [F]", "bond_dissociation_enthalpy_kcal_per_mol": 119.6}
{"bond": "N-H", "radicals_formed": "[NH]c1c[nH]c2cc(C(F)(F)F)ccc12 + [H]", "bond_dissociation_enthalpy_kcal_per_mol": 84.3}
{"bond": "C-H", "radicals_formed": "Nc1[c][nH]c2cc(C(F)(F)F)ccc12 + [H]", "bond_dissociation_enthalpy_kcal_per_mol": 111.7}
{"bond": "N-H", "radicals_formed": "NC1=C[N]c2cc(C(F)(F)F)ccc21 + [H]", "bond_dissociation_enthalpy_kcal_per_mol": 81.1}
{"bond": "C-H", "radicals_formed": "Nc1c[nH]c2[c]c(C(F)(F)F)ccc12 + [H]", "bond_dissociation_enthalpy_kcal_per_mol": 115.0}
{"bond": "C-H", "radicals_formed": "Nc1c[nH]c2cc(C(F)(F)F)[c]cc12 + [H]", "bond_dissociation_enthalpy_kcal_per_mol": 114.5}
{"bond": "C-H", "radicals_formed": "Nc1c[nH]c2cc(C(F)(F)F)c[c]c12 + [H]", "bond_dissociation_enthalpy_kcal_per_mol": 113.4}